**Computed electron affinities of radicals (isolated molecules, 298.15 K, from a machine-learned potential, ±0.5 kcal/mol)**

| radical | anion | electron affinity (kcal/mol) |
| --- | --- | --- |
| [NH]CC=Cc1ccccc1 | [NH-]CC=Cc1ccccc1 | 26.6 |
| [CH2]C(=O)Nc1cc(CO)[nH]n1 | [CH2-]C(=O)Nc1cc(CO)[nH]n1 | 42.5 |
| [CH2]C(=O)C=CC1CC1COC | [CH2-]C(=O)C=CC1CC1COC | 46.1 |
| COC1CCOCC1[O] | COC1CCOCC1[O-] | 51.6 |
| CC(=O)[N]c1cc(CO)[nH]n1 | CC(=O)[N-]c1cc(CO)[nH]n1 | 61.4 |
| CC(=O)Nc1cc(C[O])[nH]n1 | CC(=O)Nc1cc(C[O-])[nH]n1 | 62.4 |
| CC(=O)NC1=N[N]C(CO)=C1 | CC(=O)Nc1cc(CO)[n-]n1 | 72.6 |